**Isomers (computed, gas phase, 298.15 K, from a machine-learned potential, ±0.01 eV)**

**C8H16BNO3**

isomer                        ΔH relative to the lowest isomer listed (eV)
OB(O)[C@@]12CCCCC[C@@H]1OCN2  0.265
OB(O)[C@@]12CCCCC[C@H]1OCN2   0.000

**C13H16O2**

isomer                              ΔH relative to the lowest isomer listed (eV)
CC#CC[C@@H](O)[C@@H](O)c1ccc(C)cc1  0.000
CC#CC[C@@H](O)[C@H](O)c1ccc(C)cc1   0.001